Distorted molecules, computed positions (Å) and forces (kcal/mol/Å, ±0.2). Atoms in the order of the SMILES, hydrogens last

## C=CC[C@@H]1CC[C@@H]1c1ccncc1

Energy above the relaxed shape: 30.7 kcal/mol

atom x y z Fx Fy Fz
C1 2.691 -2.650 -0.780 0.4 0.8 0.9
C2 2.489 -1.576 -0.017 0.3 -0.9 -0.4
C3 1.319 -0.654 -0.145 0.5 1.0 -0.1
C4 0.461 -0.662 1.115 -0.3 -0.8 0.2
C5 -0.374 -1.957 1.263 0.3 0.5 -0.9
C6 -1.565 -1.226 0.604 0.3 -0.1 0.2
C7 -0.889 0.109 0.976 -0.3 0.1 0.4
C8 -0.975 1.297 0.071 27.8 14.5 22.7
C9 -1.865 1.365 -0.994 -6.8 34.1 -30.7
C10 -1.896 2.508 -1.787 39.3 51.5 10.3
N11 -0.952 3.780 -1.561 -146.5 -111.6 -92.8
C12 -0.253 3.498 -0.573 82.9 45.0 64.5
C13 -0.153 2.406 0.276 -16.7 -39.3 7.2
H14 3.552 -3.287 -0.644 -0.2 0.0 0.1
H15 1.999 -2.910 -1.570 -0.3 -0.2 -0.5
H16 3.202 -1.344 0.767 -0.1 0.0 -0.1
H17 1.671 0.364 -0.334 -0.3 -0.4 0.3
H18 0.717 -0.944 -1.010 -0.4 0.0 -0.3
H19 1.070 -0.384 1.977 0.1 0.0 0.0
H20 0.016 -2.841 0.762 -0.1 0.0 0.2
H21 -0.574 -2.193 2.305 0.0 0.0 0.3
H22 -2.561 -1.413 0.997 -0.4 -0.1 0.0
H23 -1.575 -1.383 -0.474 -0.1 -0.2 -0.3
H24 -1.212 0.408 1.977 0.0 -0.3 -0.5
H25 -2.537 0.545 -1.210 -0.7 1.2 -1.5
H26 -2.590 2.574 -2.616 4.2 6.0 0.7
H27 0.382 4.362 -0.427 17.6 -2.1 21.7
H28 0.562 2.419 1.089 -0.6 1.4 -1.7

## O=C(O)CC(=O)OCOC(F)(F)F

Energy above the relaxed shape: 69.8 kcal/mol

atom x y z Fx Fy Fz
O1 2.827 1.375 0.528 -17.0 -20.5 22.1
C2 2.713 0.177 0.624 65.5 -13.6 -60.3
O3 3.744 -0.632 1.168 -21.9 74.3 18.6
C4 1.860 -0.763 -0.195 -20.5 64.6 -56.4
C5 0.630 -0.049 -0.867 71.1 -26.8 74.1
O6 0.549 0.267 -2.007 -21.4 3.3 -4.4
O7 -0.145 0.209 0.225 -72.4 36.6 -67.9
C8 -1.382 0.970 -0.278 103.4 -86.9 -39.2
O9 -2.341 0.181 -0.754 45.2 -16.7 -126.3
C10 -3.081 -0.481 -0.060 -157.7 -27.0 179.0
F11 -3.975 -1.252 -0.582 14.0 -22.6 -46.0
F12 -2.563 -1.188 1.002 4.6 27.2 -32.3
F13 -4.044 0.497 0.584 45.4 -23.0 -4.0
H14 4.259 0.132 1.567 -2.2 -36.8 -7.6
H15 2.352 -1.257 -1.010 23.4 -1.7 1.2
H16 1.601 -1.414 0.526 -36.5 -64.8 44.3
H17 -1.683 1.382 0.511 -51.5 89.8 144.2
H18 -1.147 1.542 -1.084 28.6 44.4 -39.1

## COC(=O)C[C@@H](F)S

Energy above the relaxed shape: 8.6 kcal/mol

atom x y z Fx Fy Fz
C1 2.802 -0.334 -0.479 -1.7 52.5 41.0
O2 1.470 0.003 -0.825 -38.0 -3.5 15.7
C3 0.519 -0.293 0.135 34.3 -37.3 6.3
O4 0.740 -0.872 1.180 12.8 19.3 -17.5
C5 -0.863 -0.076 -0.310 -21.1 29.9 -81.2
C6 -1.800 0.277 0.786 -2.6 -35.0 25.7
F7 -1.356 1.455 1.315 -0.6 10.8 8.8
S8 -3.541 0.354 0.334 7.0 3.2 -5.3
H9 3.445 0.012 -1.253 4.8 -0.8 -17.4
H10 3.051 0.256 0.432 1.0 -11.7 -11.3
H11 2.915 -1.343 -0.238 2.5 -38.0 2.1
H12 -1.218 -0.952 -0.898 7.6 5.9 16.8
H13 -0.885 0.738 -1.107 1.6 -16.4 23.9
H14 -1.712 -0.538 1.565 -6.7 24.1 -12.5
H15 -3.364 1.108 -0.772 -0.8 -3.1 5.0

## CS[C@@](O)(C#N)CCCl

Energy above the relaxed shape: 86.5 kcal/mol

atom x y z Fx Fy Fz
C1 2.022 0.523 1.793 4.4 4.9 -38.9
S2 0.572 -0.406 1.414 -70.8 0.1 -10.5
C3 0.315 0.013 -0.512 -55.5 -4.4 79.7
O4 0.441 1.241 -0.850 -55.7 221.8 0.0
C5 1.526 -0.439 -0.839 138.0 -155.0 -105.3
N6 2.218 -1.213 -1.417 -11.3 47.2 34.2
C7 -0.858 -0.609 -1.110 -66.4 -73.5 139.5
C8 -2.138 -0.431 -0.129 -57.7 25.2 -158.8
Cl9 -2.755 1.244 -0.331 -2.2 36.7 -0.8
H10 2.722 -0.093 1.270 33.7 -4.8 14.9
H11 2.113 1.497 1.238 -13.5 -10.2 31.4
H12 2.004 0.432 2.881 16.6 16.3 -6.1
H13 -0.335 1.941 -0.602 50.9 -69.1 -15.5
H14 -0.813 -1.655 -0.880 17.7 -26.1 -12.8
H15 -1.080 -0.514 -2.103 -7.9 23.0 -53.4
H16 -3.104 -0.896 -0.627 55.9 -3.8 28.6
H17 -2.180 -0.459 0.876 23.7 -28.2 73.9